Conformers, calculated (isolated molecules, atoms numbered as in the SMILES, hydrogens last, from a machine-learned potential, ±0.1 kcal/mol)

CNc1c(CS(=O)(=O)[C@H]2CS[C@H]3CCCC[C@H]23)ccc(Cl)c1Cl

conformer	shape	energy above the lowest (kcal/mol)
1	C1-N2-C3-C4 -85°; C3-C4-C5-S6 -113°; C4-C5-S6-O7 177°; C5-S6-C9-C10 -74°; S11 on C12 equatorial; C9 on C17 equatorial	0.00
2	C1-N2-C3-C4 -58°; C3-C4-C5-S6 -116°; C4-C5-S6-O7 -52°; C5-S6-C9-C10 -80°; S11 on C12 equatorial; C9 on C17 equatorial	1.30
3	C1-N2-C3-C4 -132°; C3-C4-C5-S6 -80°; C4-C5-S6-O7 -170°; C5-S6-C9-C10 153°; S11 on C12 equatorial; C9 on C17 equatorial; hydrogen bond N2-H···O8 1.97 Å	2.33
4	C1-N2-C3-C4 -86°; C3-C4-C5-S6 128°; C4-C5-S6-O7 -178°; C5-S6-C9-C10 62°; S11 on C12 equatorial; C9 on C17 equatorial	2.67
5	C1-N2-C3-C4 -85°; C3-C4-C5-S6 -106°; C4-C5-S6-O7 -77°; C5-S6-C9-C10 54°; S11 on C12 equatorial; C9 on C17 equatorial	2.97

CNc1c(CS(=O)(=O)[C@H]2CS[C@H]3CCCC[C@@H]23)ccc(Cl)c1Cl

conformer	shape	energy above the lowest (kcal/mol)
1	C1-N2-C3-C4 -83°; C3-C4-C5-S6 -106°; C4-C5-S6-O7 180°; C5-S6-C9-C10 76°; S11 on C12 axial; C9 on C17 equatorial	0.00
2	C1-N2-C3-C4 -79°; C3-C4-C5-S6 -107°; C4-C5-S6-O7 167°; C5-S6-C9-C10 156°; S11 on C12 axial; C9 on C17 equatorial	1.12
3	C1-N2-C3-C4 -80°; C3-C4-C5-S6 -109°; C4-C5-S6-O7 172°; C5-S6-C9-C10 161°; S11 on C12 axial; C9 on C17 equatorial	1.12
4	C1-N2-C3-C4 -86°; C3-C4-C5-S6 115°; C4-C5-S6-O7 -56°; C5-S6-C9-C10 74°; S11 on C12 axial; C9 on C17 equatorial	1.58
5	C1-N2-C3-C4 136°; C3-C4-C5-S6 -76°; C4-C5-S6-O7 72°; C5-S6-C9-C10 82°; S11 on C12 axial; C9 on C17 equatorial; hydrogen bond N2-H···O7 2.13 Å	2.12

CNc1c(CS(=O)(=O)[C@H]2CS[C@@H]3CCCC[C@H]32)ccc(Cl)c1Cl

conformer	shape	energy above the lowest (kcal/mol)
1	C1-N2-C3-C4 -78°; C3-C4-C5-S6 -121°; C4-C5-S6-O7 -67°; C5-S6-C9-C10 52°; S11 on C12 equatorial; C9 on C17 equatorial	0.00
2	C1-N2-C3-C4 -82°; C3-C4-C5-S6 -105°; C4-C5-S6-O7 -55°; C5-S6-C9-C10 130°; S11 on C12 equatorial; C9 on C17 equatorial	0.17
3	C1-N2-C3-C4 -88°; C3-C4-C5-S6 114°; C4-C5-S6-O7 76°; C5-S6-C9-C10 64°; S11 on C12 equatorial; C9 on C17 equatorial	1.06
4	C1-N2-C3-C4 82°; C3-C4-C5-S6 102°; C4-C5-S6-O7 -177°; C5-S6-C9-C10 80°; S11 on C12 equatorial; C9 on C17 equatorial	1.16
5	C1-N2-C3-C4 -86°; C3-C4-C5-S6 -94°; C4-C5-S6-O7 -94°; C5-S6-C9-C10 -56°; S11 on C12 equatorial; C9 on C17 equatorial	1.68